Proton affinities, computed (isolated molecules, 298.15 K, ±0.4 kcal/mol)

C=CC=CB(O)O:

ion formed: atom; proton affinity (kcal/mol)
C=CC=CB(O)[OH2+]: O; 184.6

C=CC=CC#N:

C=CC=CC#[NH+]: N; 194.0

C=CC=CC(=O)OC:

C=CC=CC(=[OH+])OC: O; 203.9
C=CC=CC(=O)[OH+]C: O; 183.4